## Conformers (calculated, gas phase, atoms numbered as in the SMILES, hydrogens last, from a machine-learned potential, ±0.4 kJ/mol)

### C[S@@](=O)[C@@H](CC=O)Cc1ccc(N)cc1

| conformer | shape | relative energy (kJ/mol) |
| --- | --- | --- |
| 1 | C1-S2-C4-C5 159°; S2-C4-C5-C6 -75°; C4-C5-C6-O7 -6°; S2-C4-C8-C9 177°; C4-C8-C9-C10 -70° | 0.0 |
| 2 | C1-S2-C4-C5 163°; S2-C4-C5-C6 -76°; C4-C5-C6-O7 -7°; S2-C4-C8-C9 -180°; C4-C8-C9-C10 -70° | 0.0 |
| 3 | C1-S2-C4-C5 166°; S2-C4-C5-C6 -162°; C4-C5-C6-O7 8°; S2-C4-C8-C9 86°; C4-C8-C9-C10 -123° | 0.2 |
| 4 | C1-S2-C4-C5 -67°; S2-C4-C5-C6 -142°; C4-C5-C6-O7 20°; S2-C4-C8-C9 171°; C4-C8-C9-C10 100° | 2.2 |
| 5 | C1-S2-C4-C5 -66°; S2-C4-C5-C6 -154°; C4-C5-C6-O7 -141°; S2-C4-C8-C9 160°; C4-C8-C9-C10 -78° | 2.3 |

### C[S@@](=O)[C@@H](CC=O)Cc1ccncc1

| conformer | shape | relative energy (kJ/mol) |
| --- | --- | --- |
| 1 | C1-S2-C4-C5 150°; S2-C4-C5-C6 -162°; C4-C5-C6-O7 5°; S2-C4-C8-C9 78°; C4-C8-C9-C10 -109° | 0.0 |
| 2 | C1-S2-C4-C5 158°; S2-C4-C5-C6 -75°; C4-C5-C6-O7 -5°; S2-C4-C8-C9 178°; C4-C8-C9-C10 109° | 0.1 |
| 3 | C1-S2-C4-C5 70°; S2-C4-C5-C6 -103°; C4-C5-C6-O7 2°; S2-C4-C8-C9 174°; C4-C8-C9-C10 111° | 3.0 |
| 4 | C1-S2-C4-C5 76°; S2-C4-C5-C6 -102°; C4-C5-C6-O7 0°; S2-C4-C8-C9 -67°; C4-C8-C9-C10 83° | 3.1 |
| 5 | C1-S2-C4-C5 -67°; S2-C4-C5-C6 91°; C4-C5-C6-O7 -7°; S2-C4-C8-C9 169°; C4-C8-C9-C10 109° | 4.2 |

### C[S@@](=O)[C@H](CC=O)Cc1ccncc1

| conformer | shape | relative energy (kJ/mol) |
| --- | --- | --- |
| 1 | C1-S2-C4-C5 -63°; S2-C4-C5-C6 102°; C4-C5-C6-O7 -1°; S2-C4-C8-C9 -177°; C4-C8-C9-C10 60° | 0.0 |
| 2 | C1-S2-C4-C5 -143°; S2-C4-C5-C6 162°; C4-C5-C6-O7 -4°; S2-C4-C8-C9 -69°; C4-C8-C9-C10 105° | 1.8 |
| 3 | C1-S2-C4-C5 -122°; S2-C4-C5-C6 69°; C4-C5-C6-O7 35°; S2-C4-C8-C9 -65°; C4-C8-C9-C10 104° | 2.0 |
| 4 | C1-S2-C4-C5 -154°; S2-C4-C5-C6 -59°; C4-C5-C6-O7 -91°; S2-C4-C8-C9 -171°; C4-C8-C9-C10 -98° | 9.4 |
| 5 | C1-S2-C4-C5 68°; S2-C4-C5-C6 160°; C4-C5-C6-O7 135°; S2-C4-C8-C9 -149°; C4-C8-C9-C10 76° | 9.5 |

### C[S@@](=O)C[C@@H](Br)CC=O

| conformer | shape | relative energy (kJ/mol) |
| --- | --- | --- |
| 1 | C1-S2-C4-C5 180°; S2-C4-C5-Br6 -70°; C4-C5-C7-C8 60°; C5-C7-C8-O9 15° | 0.0 |
| 2 | C1-S2-C4-C5 -63°; S2-C4-C5-Br6 180°; C4-C5-C7-C8 92°; C5-C7-C8-O9 31° | 1.1 |
| 3 | C1-S2-C4-C5 -169°; S2-C4-C5-Br6 -179°; C4-C5-C7-C8 -54°; C5-C7-C8-O9 9° | 4.5 |
| 4 | C1-S2-C4-C5 -173°; S2-C4-C5-Br6 171°; C4-C5-C7-C8 -61°; C5-C7-C8-O9 77° | 6.1 |
| 5 | C1-S2-C4-C5 -167°; S2-C4-C5-Br6 173°; C4-C5-C7-C8 179°; C5-C7-C8-O9 144° | 6.8 |

### C[S@@](=O)C[C@@H](CC#N)CC=O

| conformer | shape | relative energy (kJ/mol) |
| --- | --- | --- |
| 1 | C1-S2-C4-C5 -171°; S2-C4-C5-C6 169°; C4-C5-C6-C7 62°; C4-C5-C9-C10 170°; C5-C9-C10-O11 0° | 0.0 |
| 2 | C1-S2-C4-C5 -176°; S2-C4-C5-C6 -54°; C4-C5-C6-C7 -53°; C4-C5-C9-C10 66°; C5-C9-C10-O11 4° | 0.5 |
| 3 | C1-S2-C4-C5 -170°; S2-C4-C5-C6 175°; C4-C5-C6-C7 -179°; C4-C5-C9-C10 -61°; C5-C9-C10-O11 0° | 1.9 |
| 4 | C1-S2-C4-C5 179°; S2-C4-C5-C6 72°; C4-C5-C6-C7 -177°; C4-C5-C9-C10 69°; C5-C9-C10-O11 0° | 1.9 |
| 5 | C1-S2-C4-C5 -76°; S2-C4-C5-C6 150°; C4-C5-C6-C7 -65°; C4-C5-C9-C10 -65°; C5-C9-C10-O11 0° | 2.5 |

### C[S@@](=O)C[C@H](CC#N)CC=O

| conformer | shape | relative energy (kJ/mol) |
| --- | --- | --- |
| 1 | C1-S2-C4-C5 -76°; S2-C4-C5-C6 -80°; C4-C5-C6-C7 -65°; C4-C5-C9-C10 -69°; C5-C9-C10-O11 -3° | 0.0 |
| 2 | C1-S2-C4-C5 -173°; S2-C4-C5-C6 -63°; C4-C5-C6-C7 -59°; C4-C5-C9-C10 -169°; C5-C9-C10-O11 2° | 1.9 |
| 3 | C1-S2-C4-C5 -73°; S2-C4-C5-C6 -80°; C4-C5-C6-C7 178°; C4-C5-C9-C10 -69°; C5-C9-C10-O11 -1° | 2.8 |
| 4 | C1-S2-C4-C5 -180°; S2-C4-C5-C6 -174°; C4-C5-C6-C7 61°; C4-C5-C9-C10 56°; C5-C9-C10-O11 12° | 3.0 |
| 5 | C1-S2-C4-C5 179°; S2-C4-C5-C6 -165°; C4-C5-C6-C7 58°; C4-C5-C9-C10 -167°; C5-C9-C10-O11 2° | 3.5 |